Calculated forces (±0.009 eV/Å), one bond to hydrogen stretched or pressed. Atoms in the order of the SMILES, hydrogens last

molecule,bond,relaxed length (Å),length (Å),"force on H, away from its neighbour (eV/Å)",energy above the relaxed shape (eV)
C=CC[C@H](N)C(=O)NCP(C)C,C1–H13,1.08,0.95,6.72,0.38
COc1ccc([C@H]2C=CC2)cc1,C8–H19,1.08,0.96,6.70,0.38